Isomers, calculated (isolated molecules, 298.15 K):

C7H17NSi (±0.19 kcal/mol):

{"isomer": "NC[C@@H]1CC[C@H]([SiH3])CC1", "enthalpy_above_the_lowest_of_these_kcal_per_mol": 1.6}
{"isomer": "NC[C@@H]1CC[C@@H]([SiH3])CC1", "enthalpy_above_the_lowest_of_these_kcal_per_mol": 0.0}

C8H16N2O3S (±0.6 kcal/mol):

{"isomer": "CS(=O)(=O)[C@H]1[C@H]2CCCN[C@H]2[C@H]1NO", "enthalpy_above_the_lowest_of_these_kcal_per_mol": 57.6}
{"isomer": "CN(C)[C@H]1CCN(S(C)(=O)=O)C(=O)C1", "enthalpy_above_the_lowest_of_these_kcal_per_mol": 6.2}
{"isomer": "NS(=O)(=O)[C@H]1CC[C@@H]2NCCC[C@H]2O1", "enthalpy_above_the_lowest_of_these_kcal_per_mol": 0.3}
{"isomer": "C[C@H]1C[C@@H]2NCC[C@]2(CS(N)(=O)=O)O1", "enthalpy_above_the_lowest_of_these_kcal_per_mol": 0.0}

C6H9N3O (±0.5 kcal/mol):

{"isomer": "[N-]=[N+]=NCC(=O)CC1CC1", "enthalpy_above_the_lowest_of_these_kcal_per_mol": 61.5}
{"isomer": "[N-]=[N+]=NC(=O)CC1CCC1", "enthalpy_above_the_lowest_of_these_kcal_per_mol": 44.9}
{"isomer": "CN(C)CC(=O)/N=C\\C#N", "enthalpy_above_the_lowest_of_these_kcal_per_mol": 32.7}
{"isomer": "CN(C)/C=N/C(=O)CC#N", "enthalpy_above_the_lowest_of_these_kcal_per_mol": 6.3}
{"isomer": "CN(/C=C\\C#N)CC(N)=O", "enthalpy_above_the_lowest_of_these_kcal_per_mol": 3.7}
{"isomer": "N#CCC[C@](N)(O)CC#N", "enthalpy_above_the_lowest_of_these_kcal_per_mol": 0.0}

C13H12N2 (±0.7 kcal/mol):

{"isomer": "N#Cc1ccc(/N=C/C=C/C2CC2)cc1", "enthalpy_above_the_lowest_of_these_kcal_per_mol": 34.4}
{"isomer": "N#Cc1ccc(/C=C/C=C/C=C/N)cc1", "enthalpy_above_the_lowest_of_these_kcal_per_mol": 18.8}
{"isomer": "N#C/C=C/C=C/C=C/c1ccc(N)cc1", "enthalpy_above_the_lowest_of_these_kcal_per_mol": 17.7}
{"isomer": "C=CCc1ncccc1-c1ccncc1", "enthalpy_above_the_lowest_of_these_kcal_per_mol": 7.7}
{"isomer": "c1ccc(-c2ccnc(C3CC3)n2)cc1", "enthalpy_above_the_lowest_of_these_kcal_per_mol": 4.0}
{"isomer": "C=Cc1ccnc(Cc2ccccc2)n1", "enthalpy_above_the_lowest_of_these_kcal_per_mol": 0.0}